Computed conformers (isolated molecules, atoms numbered as in the SMILES, hydrogens last, ±0.4 kJ/mol)

**O/N=C\[C@@H](S[C@@H]1CCCO1)[C@H]1[C@@H]2CCC[C@H](CNc3cn[nH]n3)[C@H]21**

conformer	shape	relative energy (kJ/mol)
1	H25-O1-N2-C3 179°; N2-C3-C4-S5 89°; C3-C4-S5-C6 49°; C4-S5-C6-C7 172°; C3-C4-C11-C12 97°	0.0
2	H25-O1-N2-C3 -175°; N2-C3-C4-S5 136°; C3-C4-S5-C6 -101°; C4-S5-C6-C7 167°; C3-C4-C11-C12 85°	2.3
3	H25-O1-N2-C3 179°; N2-C3-C4-S5 129°; C3-C4-S5-C6 -97°; C4-S5-C6-C7 63°; C3-C4-C11-C12 -171°; C11 on C12 equatorial; C17 on C16 equatorial; C11 on C24 equatorial	6.0
4	H25-O1-N2-C3 176°; N2-C3-C4-S5 85°; C3-C4-S5-C6 -1°; C4-S5-C6-C7 -171°; C3-C4-C11-C12 -152°; hydrogen bond N18-H···O10 2.03 Å	6.5
5	H25-O1-N2-C3 179°; N2-C3-C4-S5 90°; C3-C4-S5-C6 40°; C4-S5-C6-C7 173°; C3-C4-C11-C12 87°; C11 on C12 equatorial; C17 on C16 equatorial; C11 on C24 equatorial	6.8

**O/N=C/[C@@H](Sc1nnco1)[C@H](O)c1ccncc1**

conformer	shape	relative energy (kJ/mol)
1	H19-O1-N2-C3 179°; N2-C3-C4-S5 -110°; C3-C4-S5-C6 -80°; C4-S5-C6-N7 2°; C3-C4-C11-O12 -67°; hydrogen bond O12-H···N2 2.13 Å	0.0
2	H19-O1-N2-C3 179°; N2-C3-C4-S5 -115°; C3-C4-S5-C6 -138°; C4-S5-C6-N7 39°; C3-C4-C11-O12 -59°; hydrogen bond O12-H···N2 2.04 Å	2.3
3	H19-O1-N2-C3 -178°; N2-C3-C4-S5 110°; C3-C4-S5-C6 62°; C4-S5-C6-N7 3°; C3-C4-C11-O12 174°	9.6
4	H19-O1-N2-C3 179°; N2-C3-C4-S5 125°; C3-C4-S5-C6 -142°; C4-S5-C6-N7 11°; C3-C4-C11-O12 -57°	13.3